## Geometry, computed (gas phase, Å, at the energy minimum)

17
C5H11N
N -0.68 -2.46 1.24
H -0.74 -2.80 2.20
H -1.63 0.43 1.00
H 0.80 -1.23 2.01
C 0.25 0.63 -0.09
H 1.83 1.15 -1.47
C -1.24 0.91 0.11
H 0.26 0.91 -2.23
H -1.81 0.54 -0.75
H 0.79 1.04 0.77
H -0.08 -1.34 -0.93
H 1.57 -1.03 -0.38
H 0.58 2.38 -1.32
C 0.76 1.31 -1.35
H -1.42 1.99 0.19
C 0.52 -0.87 -0.15
C 0.22 -1.56 1.15

Structure: CC(C)CC=N

15
C4H8N2O
N 0.07 1.76 2.10
H -0.05 -1.73 -2.59
O 0.16 2.44 -0.07
H -0.13 -1.71 0.92
H 0.13 2.69 2.45
N -0.08 -0.77 1.29
H 0.01 0.96 2.71
C -0.08 -1.62 -1.50
H 0.74 -2.20 -1.09
H -1.02 -2.06 -1.16
H 0.93 0.30 -1.52
C 0.00 0.10 0.36
H -0.79 0.43 -1.56
C 0.02 -0.15 -1.12
C 0.09 1.56 0.77

Structure: CCC(=N)C(N)=O

16
C4H10N2
C -0.15 -0.23 0.02
H -1.37 1.14 2.12
N 0.03 -1.70 -1.94
H 0.11 0.43 2.74
H -0.13 1.88 0.05
H -0.95 -1.92 0.03
H -0.00 -1.71 -2.95
N -0.77 -1.14 0.66
C 0.25 -0.36 -1.44
C -0.28 1.22 2.10
H 1.28 -0.01 -1.54
C 0.23 1.06 0.68
H 0.01 2.18 2.51
H 1.32 1.14 0.66
H 0.78 -2.32 -1.67
H -0.37 0.33 -2.01

Structure: CCC(=N)CN

15
C4H6F3NO
O -0.67 -0.88 -0.24
H 0.27 1.95 1.09
H 0.03 1.10 -1.84
F -1.33 -2.70 -1.17
F 0.64 -2.69 -0.30
N 0.67 -0.62 1.60
F -1.10 -2.71 0.97
H 0.35 2.73 -1.27
H 1.10 0.09 2.17
H -1.23 1.56 0.26
C 0.02 -0.09 0.67
H 1.55 1.46 -1.03
C 0.48 1.68 -1.04
C -0.16 1.35 0.30
C -0.60 -2.23 -0.16

Structure: CCC(=N)OC(F)(F)F

19
C5H12NP
C -0.43 -1.81 -0.49
N 1.46 1.22 0.98
H -0.39 -2.54 -1.30
H -2.25 0.94 -0.43
H -1.24 -0.11 1.61
C 2.05 -0.76 -1.28
C -0.89 0.86 1.27
H 2.27 1.03 0.39
H -0.66 1.45 2.15
H 2.10 -1.49 -2.08
H 0.10 -2.21 0.38
H -2.87 1.69 1.04
H -1.64 2.51 0.08
C -1.98 1.54 0.44
H 2.46 -1.19 -0.37
P 0.31 -0.23 -1.09
C 0.40 0.68 0.51
H 2.67 0.09 -1.58
H -1.47 -1.66 -0.23

Structure: CCC(=N)P(C)C

21
C7H13N
C 0.71 -0.26 3.03
N 0.16 1.78 -1.25
H 1.42 -1.08 2.94
H -0.55 -0.87 1.40
H -0.35 -1.44 -3.40
H 1.26 0.62 3.37
H -2.14 0.52 -1.80
H 0.60 2.50 -0.68
C -0.51 -0.52 -2.85
H 1.55 1.29 0.90
H 1.73 -0.42 0.49
C 0.01 0.01 1.71
C 1.00 0.39 0.61
C 0.31 0.64 -0.71
H 0.00 -1.51 -0.94
C -1.68 -0.45 -1.92
H -0.00 -0.53 3.81
H -0.22 0.40 -3.34
H -2.32 -1.31 -1.83
H -0.71 0.81 1.83
C -0.27 -0.56 -1.37

Structure: CCCC(=N)C1CC1